**Computed geometry (gas phase, Å, at the energy minimum)**

21
C9H9BrO2
H -1.3423 -3.2275 2.1428
H -1.7378 3.3777 -1.9994
O -0.7294 0.0011 0.7759
H 0.4799 3.2934 -3.1021
C -0.7597 -2.7917 1.3373
H -2.2624 1.8052 -0.1479
C -0.3526 0.8541 -0.2357
C 1.1842 1.6754 -1.8820
C 0.2669 -1.8479 1.8311
O 1.1831 -2.3194 2.7296
C -1.0006 2.6549 -1.6801
Br 0.1215 -4.3251 0.4795
C 0.2460 2.6090 -2.3002
C 0.2910 -0.5542 1.5074
C -1.3043 1.7815 -0.6463
H 1.6122 0.0441 -0.5401
C 0.8915 0.7870 -0.8496
H 2.1506 1.6241 -2.3633
H 1.0531 0.1181 1.8785
H 1.4067 -3.2216 2.4742
H -1.3978 -2.3382 0.5902
SMILES: O/C(=C/Oc1ccccc1)CBr

21
C9H9BrO2
C -0.7529 -0.3360 -0.6134
H 3.4416 -0.4742 1.8476
Br 2.9506 1.5297 3.2380
H -2.4149 1.4267 -3.6098
H -0.5038 2.4845 -2.4466
H -3.2598 -0.7688 -2.8315
O -0.2319 -1.0110 0.4695
C -0.8744 1.5236 -2.1190
H -0.4651 -0.7034 2.6521
O 0.3833 -0.5674 3.0896
C -2.4242 -0.3008 -2.3310
C 2.7053 -0.3132 2.6256
C -1.8281 -0.9412 -1.2545
C -0.2691 0.8964 -1.0324
H 1.8069 -0.6756 0.0496
C 1.3358 -0.5323 2.1249
H 0.5492 1.3682 -0.5079
H -2.1786 -1.9000 -0.9012
C 1.0611 -0.7059 0.8295
C -1.9487 0.9324 -2.7703
H 2.9177 -0.9316 3.4911
SMILES: O/C(=C\Oc1ccccc1)CBr

26
C9H14O3
H -1.8644 -0.0404 -0.4554
C -0.5352 -2.1596 0.7141
H 0.8565 -1.2111 2.0239
O 1.2588 -1.3736 -0.6533
C 0.4752 -2.2118 1.8220
H 2.8690 -1.2704 -1.8417
O -1.6435 -2.6364 0.7971
H -0.4614 3.0600 -1.1243
H 0.0938 -0.7065 -3.0778
C -0.0959 1.0965 -0.3760
H -0.4503 3.2468 2.8771
H 1.3264 -2.8158 1.5120
C 1.7954 -1.1590 -1.8853
C -0.1527 -1.4058 -0.5612
H -1.8331 2.3385 -0.2634
H 0.0130 -2.6348 2.7079
H 1.7458 -0.7398 -3.9123
C 1.1596 -0.8568 -3.0155
H -1.8975 2.5989 2.0722
H 0.9880 1.0787 -0.3825
H -0.5722 -1.9669 -1.4003
C -0.7417 2.4436 -0.2707
O -0.3082 3.1619 0.8683
C -0.7797 -0.0407 -0.4739
C -0.8030 2.6120 2.0698
H -0.4428 1.5925 2.2292
SMILES: C=CO[C@H](/C=C/COC)C(C)=O

26
C9H14O3
H -3.0129 -1.4722 2.6857
H -2.1225 -0.0748 1.8660
H -1.6217 1.0750 -3.0082
H -0.8931 -0.0781 0.0496
C 0.0235 -0.4938 0.4738
C 0.5730 1.6399 -1.6946
C -1.2999 -2.0338 1.6675
C 1.1248 -0.5477 -0.5438
H 2.1006 -0.7879 2.2603
H 1.1619 2.4994 -1.3746
C 0.4572 0.4244 1.6244
O 0.1462 1.5931 1.5997
C -2.1843 -1.1287 2.0877
C -0.6774 0.9455 -3.5467
H 0.6921 -0.8507 3.3065
H -0.3569 -0.0949 -3.4450
H -0.3532 1.6476 -1.1117
O -0.1939 -1.8274 0.9062
H 2.1938 0.2426 -2.1467
C 1.3071 -0.1851 2.7006
O 0.2999 1.8432 -3.0673
C 1.3567 0.3817 -1.4723
H -0.8314 1.1708 -4.5976
H -1.3887 -3.0814 1.9155
H 1.7769 -1.4080 -0.4575
H 1.7223 0.6012 3.3226
SMILES: C=CO[C@H](/C=C\COC)C(C)=O

17
C6H8ClFO
H 1.6322 1.1152 0.8501
H -0.6242 0.2116 -2.6486
H -1.2097 -0.5546 1.9281
C -0.5846 0.3921 -1.5803
O -0.9954 -1.9517 -1.0640
C -0.4917 -0.9008 -0.7677
C 0.3691 -0.6320 0.4650
F 0.5520 -0.9760 2.7958
C -0.3082 -1.1311 1.7178
H 1.2891 -1.2070 0.3217
C 0.5788 1.2225 -1.0726
H -0.5596 -2.1860 1.6305
H -0.0981 1.4132 0.9728
H 0.4484 2.2846 -1.2613
Cl -2.1467 1.1425 -1.1152
C 0.6666 0.8678 0.4186
H 1.4818 0.8896 -1.5906
SMILES: O=C1[C@H](CF)CC[C@@H]1Cl

47
C16H23N5O2Si
C 6.3051 -0.5672 2.0640
N 1.5587 -0.5038 0.8526
H -4.4475 -1.4424 -0.1972
C 0.2047 -0.3915 0.4777
H -6.0796 0.0935 0.9172
Si -1.9108 1.2332 -2.7520
C -0.8256 -0.9755 1.2002
C -5.0393 0.0553 1.2403
H -5.0077 0.2087 2.3177
H -4.4942 0.8582 0.7503
C -1.3856 0.3542 -1.1838
H 7.3826 -0.6287 2.0091
H -3.4937 3.0960 -3.1810
C -0.4000 1.9533 -3.5850
C -0.0876 0.2747 -0.7236
H -2.6404 3.3304 -1.6518
C -2.7500 0.0038 -3.8776
H 3.7053 -0.1028 4.1950
H -3.9604 2.1649 -1.7534
C -2.1242 -0.8247 0.6437
H 0.7216 0.7337 -1.2778
C 4.2668 -0.2710 3.2902
O -3.1027 -1.4178 1.3677
C 2.0965 -0.3252 2.0792
N -2.4069 -0.2077 -0.4734
H -3.1402 0.4905 -4.7730
C 5.6592 -0.3545 3.2634
H 5.5150 -1.2127 -1.0467
N 4.2054 -0.6255 0.9125
H -4.9825 -2.0977 1.3645
H 0.1034 2.6770 -2.9421
N -0.6478 -1.7488 2.3306
H -3.5832 -0.4709 -3.3583
H -0.6801 2.4678 -4.5057
C -4.4440 -1.2869 0.8796
C 5.5320 -0.6992 0.8975
H 0.0381 -1.3626 2.9692
N 6.1308 -0.8621 -0.3335
H -2.0600 -0.7802 -4.1917
H 2.2475 -0.5760 0.1161
H -1.5230 -1.9717 2.7764
H 7.0433 -1.2810 -0.3335
O 1.4651 -0.1037 3.1043
C -3.1122 2.5864 -2.2948
H 6.2310 -0.2521 4.1746
H 0.3191 1.1758 -3.8476
C 3.5980 -0.4137 2.0901
SMILES: CCOc1nc([Si](C)(C)C)cc(NC(=O)c2cccc(N)n2)c1N